Bond lengths and angles, computed (gas phase, atoms numbered as in the SMILES, hydrogens last)

COc1cc2cccc(/C=N/O)c2c(S(N)(=O)=O)c1C(=O)O:

| bond | length (Å) |
| --- | --- |
| C1-O2 | 1.416 |
| O2-C3 | 1.351 |
| C3:C4 | 1.369 |
| C4:C5 | 1.416 |
| C5:C6 | 1.417 |
| C6:C7 | 1.368 |
| C7:C8 | 1.406 |
| C8:C9 | 1.377 |
| C9-C10 | 1.474 |
| C10=N11 | 1.275 |
| N11-O12 | 1.414 |
| C9:C13 | 1.429 |
| C13:C14 | 1.434 |
| C14-S15 | 1.803 |
| S15-N16 | 1.619 |
| S15=O17 | 1.425 |
| S15=O18 | 1.424 |
| C14:C19 | 1.378 |
| C19-C20 | 1.502 |
| C20=O21 | 1.208 |
| C20-O22 | 1.329 |
| C19:C3 | 1.421 |
| C13:C5 | 1.421 |
| C1-H23 | 1.084 |
| C1-H24 | 1.091 |
| C1-H25 | 1.091 |
| C4-H26 | 1.079 |
| C6-H27 | 1.082 |
| C7-H28 | 1.080 |
| C8-H29 | 1.082 |
| C10-H30 | 1.085 |
| O12-H31 | 0.961 |
| N16-H32 | 1.012 |
| N16-H33 | 1.015 |
| O22-H34 | 0.966 |

| angle | value (degrees) |
| --- | --- |
| C1-O2-C3 | 116.8 |
| O2-C3-C4 | 125.2 |
| O2-C3-C19 | 115.3 |
| C4-C3-C19 | 119.5 |
| C3-C4-C5 | 120.4 |
| C4-C5-C6 | 119.4 |
| C4-C5-C13 | 120.6 |
| C6-C5-C13 | 120.0 |
| C5-C6-C7 | 120.8 |
| C6-C7-C8 | 119.3 |
| C7-C8-C9 | 121.4 |
| C8-C9-C10 | 116.2 |
| C8-C9-C13 | 120.1 |
| C10-C9-C13 | 123.0 |

COc1cc2cccc(/C=N\O)c2c(S(N)(=O)=O)c1C(=O)O:

| bond | length (Å) |
| --- | --- |
| C1-O2 | 1.416 |
| O2-C3 | 1.351 |
| C3:C4 | 1.369 |
| C4:C5 | 1.415 |
| C5:C6 | 1.417 |
| C6:C7 | 1.367 |
| C7:C8 | 1.408 |
| C8:C9 | 1.376 |
| C9-C10 | 1.480 |
| C10=N11 | 1.279 |
| N11-O12 | 1.410 |
| C9:C13 | 1.429 |
| C13:C14 | 1.432 |
| C14-S15 | 1.799 |
| S15-N16 | 1.620 |
| S15=O17 | 1.425 |
| S15=O18 | 1.425 |
| C14:C19 | 1.379 |
| C19-C20 | 1.502 |
| C20=O21 | 1.208 |
| C20-O22 | 1.329 |
| C19:C3 | 1.420 |
| C13:C5 | 1.421 |
| C1-H23 | 1.091 |
| C1-H24 | 1.091 |
| C1-H25 | 1.084 |
| C4-H26 | 1.079 |
| C6-H27 | 1.082 |
| C7-H28 | 1.080 |
| C8-H29 | 1.082 |
| C10-H30 | 1.081 |
| O12-H31 | 0.960 |
| N16-H32 | 1.015 |
| N16-H33 | 1.013 |
| O22-H34 | 0.966 |

| angle | value (degrees) |
| --- | --- |
| C1-O2-C3 | 116.8 |
| O2-C3-C4 | 125.2 |
| O2-C3-C19 | 115.3 |
| C4-C3-C19 | 119.4 |
| C3-C4-C5 | 120.4 |
| C4-C5-C6 | 119.2 |
| C4-C5-C13 | 120.7 |
| C6-C5-C13 | 120.1 |
| C5-C6-C7 | 120.7 |
| C6-C7-C8 | 119.3 |
| C7-C8-C9 | 121.5 |
| C8-C9-C10 | 115.4 |
| C8-C9-C13 | 120.1 |
| C10-C9-C13 | 123.9 |

COc1cc2ccccc2c(C#N)c1C(=O)OCC(=O)O:

| bond | length (Å) |
| --- | --- |
| C1-O2 | 1.424 |
| O2-C3 | 1.360 |
| C3:C4 | 1.371 |
| C4:C5 | 1.418 |
| C5:C6 | 1.416 |
| C6:C7 | 1.371 |
| C7:C8 | 1.411 |
| C8:C9 | 1.371 |
| C9:C10 | 1.414 |
| C10:C11 | 1.426 |
| C11-C12 | 1.435 |
| C12#N13 | 1.158 |
| C11:C14 | 1.376 |
| C14-C15 | 1.494 |
| C15=O16 | 1.197 |
| C15-O17 | 1.351 |
| O17-C18 | 1.431 |
| C18-C19 | 1.519 |
| C19=O20 | 1.197 |
| C19-O21 | 1.337 |
| C14:C3 | 1.420 |
| C10:C5 | 1.416 |
| C1-H22 | 1.090 |
| C1-H23 | 1.084 |
| C1-H24 | 1.089 |
| C4-H25 | 1.080 |
| C6-H26 | 1.082 |
| C7-H27 | 1.081 |
| C8-H28 | 1.080 |
| C9-H29 | 1.081 |
| C18-H30 | 1.085 |
| C18-H31 | 1.087 |
| O21-H32 | 0.972 |

| angle | value (degrees) |
| --- | --- |
| C1-O2-C3 | 117.3 |
| O2-C3-C4 | 124.6 |
| O2-C3-C14 | 115.0 |
| C4-C3-C14 | 120.3 |
| C3-C4-C5 | 120.5 |
| C4-C5-C6 | 121.1 |
| C4-C5-C10 | 120.1 |
| C6-C5-C10 | 118.8 |
| C5-C6-C7 | 120.6 |
| C6-C7-C8 | 120.4 |
| C7-C8-C9 | 120.4 |
| C8-C9-C10 | 120.2 |
| C9-C10-C11 | 122.3 |
| C9-C10-C5 | 119.7 |

COc1cc2cccnc2cc1C(C)(C)c1nn[nH]n1:

| bond | length (Å) |
| --- | --- |
| C1-O2 | 1.414 |
| O2-C3 | 1.357 |
| C3:C4 | 1.372 |
| C4:C5 | 1.417 |
| C5:C6 | 1.411 |
| C6:C7 | 1.370 |
| C7:C8 | 1.411 |
| C8:N9 | 1.315 |
| N9:C10 | 1.361 |
| C10:C11 | 1.418 |
| C11:C12 | 1.369 |
| C12-C13 | 1.525 |
| C13-C14 | 1.534 |
| C13-C15 | 1.535 |
| C13-C16 | 1.504 |
| C16:N17 | 1.355 |
| N17:N18 | 1.309 |
| N18:N19 | 1.316 |
| N19:N20 | 1.323 |
| C12:C3 | 1.435 |
| N20:C16 | 1.328 |
| C10:C5 | 1.412 |
| C1-H21 | 1.091 |
| C1-H22 | 1.085 |
| C1-H23 | 1.091 |
| C4-H24 | 1.080 |
| C6-H25 | 1.082 |
| C7-H26 | 1.080 |
| C8-H27 | 1.083 |
| C11-H28 | 1.079 |
| C14-H29 | 1.089 |
| C14-H30 | 1.089 |
| C14-H31 | 1.089 |
| C15-H32 | 1.088 |
| C15-H33 | 1.089 |
| C15-H34 | 1.086 |
| N19-H35 | 1.005 |

| angle | value (degrees) |
| --- | --- |
| C1-O2-C3 | 117.4 |
| O2-C3-C4 | 123.6 |
| O2-C3-C12 | 115.0 |
| C4-C3-C12 | 121.3 |
| C3-C4-C5 | 120.2 |
| C4-C5-C6 | 123.1 |
| C4-C5-C10 | 119.3 |
| C6-C5-C10 | 117.7 |
| C5-C6-C7 | 119.0 |
| C6-C7-C8 | 118.9 |
| C7-C8-N9 | 124.0 |
| C8-N9-C10 | 117.3 |
| N9-C10-C11 | 118.0 |
| N9-C10-C5 | 123.1 |